# Enthalpies of isomers of C7H12BrN, calculated (gas phase, 298.15 K, ±1.7 kJ/mol)

isomer	enthalpy above the lowest of these (kJ/mol)
C#CC[C@H](Br)CN(C)C	214.1
C#CCC[C@H](Br)N(C)C	182.4
CC(C)(C)[C@H](Br)CC#N	0.0